Calculated positions (Å) and forces (eV/Å, ±0.009), one bond to hydrogen stretched or pressed. Atoms in the order of the SMILES, hydrogens last

| molecule | bond | relaxed length (Å) | length (Å) | force on H, away from its neighbour (eV/Å) | energy above the relaxed shape (eV) |
| --- | --- | --- | --- | --- | --- |
| COP(=O)(OC)Oc1ncccc1[N+](=O)[O-] | C1–H19 | 1.085 | 1.409 | -4.656 | 1.024 |

COP(=O)(OC)Oc1ncccc1[N+](=O)[O-]

25
positions, forces
C 0.805 3.040 0.922 -1.182 2.662 2.537
O 0.624 1.826 1.669 -0.029 0.390 -0.032
P 1.065 0.450 1.086 0.012 -0.111 -0.036
O 0.646 -0.694 1.874 0.006 0.047 -0.008
O 2.586 0.650 0.799 -0.001 0.014 0.011
C 3.365 -0.473 0.340 -0.016 -0.023 0.009
O 0.481 0.418 -0.418 0.018 0.031 0.018
C -0.792 -0.017 -0.625 -0.018 -0.009 -0.006
N -1.691 0.923 -0.836 0.009 -0.018 0.007
C -2.958 0.552 -1.044 -0.009 -0.008 -0.004
C -3.382 -0.768 -1.022 -0.006 0.013 -0.004
C -2.437 -1.755 -0.790 -0.010 0.001 -0.001
C -1.120 -1.376 -0.610 0.005 0.032 0.009
N -0.125 -2.431 -0.419 0.025 0.005 -0.021
O 0.996 -2.243 -0.868 -0.016 0.000 0.012
O -0.503 -3.449 0.134 -0.008 -0.017 0.008
H 0.188 3.014 0.029 -0.160 0.191 0.154
H 1.853 3.164 0.660 -0.032 0.203 0.211
H 0.391 4.084 1.773 1.381 -3.413 -2.850
H 3.100 -0.705 -0.688 -0.002 0.000 -0.013
H 3.177 -1.336 0.974 0.005 0.010 -0.008
H 4.401 -0.167 0.408 0.010 0.008 0.004
H -3.658 1.356 -1.226 0.002 -0.002 0.001
H -4.421 -1.016 -1.180 0.017 0.005 0.002
H -2.692 -2.803 -0.747 -0.001 -0.011 0.000